Vibrations of C[Si](C)(C)/C(=C/c1ccc(Cl)cc1)C1CC1, C14H19ClSi (computed, gas phase, harmonic)

Harmonic vibrations (cm^-1): 23, 34, 45, 72, 100, 119, 134, 157, 169, 171, 186, 190, 201, 212, 236, 242, 272, 290, 352, 379, 392, 418, 442, 512, 586, 629, 641, 676, 678, 697, 699, 709, 744, 766, 769, 799, 816, 834, 839, 841, 857, 860, 870, 901, 915, 944, 969, 983, 1034, 1054, 1062, 1086, 1119, 1122, 1127, 1132, 1197, 1205, 1222, 1235, 1284, 1285, 1292, 1300, 1323, 1351, 1410, 1434, 1458, 1462, 1463, 1469, 1471, 1472, 1480, 1511, 1527, 1607, 1638, 1650, 3025, 3026, 3027, 3105, 3106, 3108, 3111, 3114, 3120, 3124, 3129, 3142, 3147, 3177, 3202, 3211, 3217, 3228, 3242
Zero-point energy: 7.837 eV
Entropy at 298.15 K (vibrations below 60 cm^-1 counted as 60): 577.3 J/(mol K)
Rotational constants (GHz): 0.973, 0.182, 0.168